## Proton affinities (calculated, gas phase, 298.15 K, ±0.02 eV)

### Nc1ccc(CC(=O)C(O)CCO)cc1

ion formed: atom; proton affinity (eV)
Nc1ccc(CC(=[OH+])C(O)CCO)cc1: O; 9.300
Nc1ccc(CC(=O)C([OH2+])CCO)cc1: O; 9.246
[NH3+]c1ccc(CC(=O)C(O)CCO)cc1: N; 9.234

### O=C(CBr)C(O)Cl

OC(Cl)C(=[OH+])CBr: O; 8.052

### O=C(CBr)C(O)c1cccs1

OC(C(=[OH+])CBr)c1cccs1: O; 8.583
O=C(CBr)C([OH2+])c1cccs1: O; 8.390

### O=C(CC(F)(F)F)C(O)C1CO1

O=C(CC(F)(F)F)C(O)C1C[OH+]1: O; 8.386
O=C(CC(F)(F)F)C([OH2+])C1CO1: O; 8.259
OC(C(=[OH+])CC(F)(F)F)C1CO1: O; 8.247

### O=C(CC1CC1)C(O)Br

OC(Br)C(=[OH+])CC1CC1: O; 8.432

### O=C(CC1CC1)C(O)[N+](=O)[O-]

O=[N+]([O-])C(O)C(=[OH+])CC1CC1: O; 8.133